## Bond strengths, computed (isolated molecules, 298.15 K, ±0.03 eV)

### CC(=O)Oc1cccc2ccc(C(N)=O)cc12

| bond | radicals formed | bond dissociation enthalpy (eV) |
| --- | --- | --- |
| C-C | methyl radical ([CH3]) + NC(=O)c1ccc2cccc(O[C]=O)c2c1 | 4.079 |
| C-O | acetyl radical (C[C]=O) + NC(=O)c1ccc2cccc([O])c2c1 | 3.027 |
| C-O | CC([O])=O + NC(=O)c1ccc2ccc[c]c2c1 | 4.355 |
| C-C | CC(=O)Oc1cccc2cc[c]cc12 + N[C]=O | 4.394 |
| C-N | CC(=O)Oc1cccc2ccc([C]=O)cc12 + amino radical ([NH2]) | 4.255 |
| C-H | [CH2]C(=O)Oc1cccc2ccc(C(N)=O)cc12 + hydrogen atom ([H]) | 4.272 |
| C-H | CC(=O)Oc1[c]ccc2ccc(C(N)=O)cc12 + hydrogen atom ([H]) | 4.986 |
| C-H | CC(=O)Oc1c[c]cc2ccc(C(N)=O)cc12 + hydrogen atom ([H]) | 4.908 |
| C-H | CC(=O)Oc1cc[c]c2ccc(C(N)=O)cc12 + hydrogen atom ([H]) | 4.938 |
| C-H | CC(=O)Oc1cccc2[c]cc(C(N)=O)cc12 + hydrogen atom ([H]) | 4.917 |
| C-H | CC(=O)Oc1cccc2c[c]c(C(N)=O)cc12 + hydrogen atom ([H]) | 4.826 |
| N-H | CC(=O)Oc1cccc2ccc(C([NH])=O)cc12 + hydrogen atom ([H]) | 4.783 |
| C-H | CC(=O)Oc1cccc2ccc(C(N)=O)[c]c12 + hydrogen atom ([H]) | 4.846 |

### N#Cc1cncc(C(N)=O)c1

| bond | radicals formed | bond dissociation enthalpy (eV) |
| --- | --- | --- |
| C-C | [C]#N + NC(=O)c1c[c]cnc1 | 5.720 |
| C-C | N#Cc1c[c]cnc1 + N[C]=O | 4.348 |
| C-N | N#Cc1cncc([C]=O)c1 + amino radical ([NH2]) | 4.322 |
| C-H | N#Cc1[c]ncc(C(N)=O)c1 + hydrogen atom ([H]) | 4.731 |
| C-H | N#Cc1cn[c]c(C(N)=O)c1 + hydrogen atom ([H]) | 4.574 |
| N-H | N#Cc1cncc(C([NH])=O)c1 + hydrogen atom ([H]) | 4.832 |
| C-H | N#Cc1[c]c(C(N)=O)cnc1 + hydrogen atom ([H]) | 4.876 |